Enthalpies of homolysis (calculated, gas phase, 298.15 K, from a machine-learned potential, ±2 kJ/mol):

**C=CC(C=O)S(C)(=O)=O**

bond: radicals formed | enthalpy of homolysis (kJ/mol)
C-S: C=C[CH]C=O + C[S](=O)=O | 206
C-C: C=C[CH]S(C)(=O)=O + [CH]=O | 283
C-S: C=CC(C=O)[S](=O)=O + [CH3] | 306
C-H: C=C[C](C=O)S(C)(=O)=O + [H] | 348
C-H: C=CC([C]=O)S(C)(=O)=O + [H] | 384
C-C: [CH]=C + CS(=O)(=O)[CH]C=O | 407
C-H: [CH2]S(=O)(=O)C(C=C)C=O + [H] | 439
C-H: C=[C]C(C=O)S(C)(=O)=O + [H] | 459
C-H: [CH]=CC(C=O)S(C)(=O)=O + [H] | 469

**C=CC(C=O)S(C)=O**

C-S: C=C[CH]C=O + C[S]=O | 137
C-S: C=CC(C=O)[S]=O + [CH3] | 232
C-C: C=C[CH]S(C)=O + [CH]=O | 281
C-H: C=C[C](C=O)S(C)=O + [H] | 342
C-H: C=CC([C]=O)S(C)=O + [H] | 379
C-C: [CH]=C + CS(=O)[CH]C=O | 388
C-H: [CH2]S(=O)C(C=C)C=O + [H] | 424
C-H: C=[C]C(C=O)S(C)=O + [H] | 454
C-H: [CH]=CC(C=O)S(C)=O + [H] | 467

**C=CC(C=O)[N+](=O)[O-]**

C-N: C=C[CH]C=O + O=[N+][O-] | 153
C-C: C=C[CH][N+](=O)[O-] + [CH]=O | 263
C-H: C=C[C](C=O)[N+](=O)[O-] + [H] | 334
C-H: C=CC([C]=O)[N+](=O)[O-] + [H] | 380
C-C: [CH]=C + O=C[CH][N+](=O)[O-] | 393
C-H: C=[C]C(C=O)[N+](=O)[O-] + [H] | 462
C-H: [CH]=CC(C=O)[N+](=O)[O-] + [H] | 471

**C=CC(C=O)[Si](C)(C)C**

C-C: C=C[CH][Si](C)(C)C + [CH]=O | 294
C-Si: C=C[CH]C=O + C[Si](C)C | 306
C-H: C=C[C](C=O)[Si](C)(C)C + [H] | 346
C-H: C=CC([C]=O)[Si](C)(C)C + [H] | 371
C-Si: C=CC(C=O)[Si](C)C + [CH3] | 387
C-C: [CH]=C + C[Si](C)(C)[CH]C=O | 390
C-H: [CH2][Si](C)(C)C(C=C)C=O + [H] | 425
C-H: C=[C]C(C=O)[Si](C)(C)C + [H] | 451
C-H: [CH]=CC(C=O)[Si](C)(C)C + [H] | 464